Distorted molecules: computed positions (Å), displacements from the relaxed shape (Å), forces (meV/Å, ±9) and work on the way back, half of force times distance (meV); atoms in the order of the SMILES, hydrogens last

**C=CCN(C)C**

C1: at (-1.363, 1.410, 1.841); moved by (0.000, 0.000, 0.000); force (28, -23, -15); work (0)
C2: at (-0.791, 1.408, 0.638); moved by (0.000, 0.000, 0.000); force (7, -11, 1); work (0)
C3: at (0.447, 0.639, 0.299); moved by (0.000, 0.000, 0.000); force (-5, -4, -10); work (0)
N4: at (0.257, -0.217, -0.864); moved by (0.000, 0.000, 0.000); force (-161, 99, -27); work (0)
C5: at (1.531, -0.734, -1.324); moved by (0.000, 0.000, 0.000); force (-1344, 1757, -2280); work (0)
C6: at (-0.643, -1.313, -0.556); moved by (0.000, 0.000, 0.000); force (16, -15, 24); work (0)
H7: at (-0.958, 0.818, 2.651); moved by (0.000, 0.000, 0.000); force (1, 3, 8); work (0)
H8: at (-2.243, 2.001, 2.047); moved by (0.000, 0.000, 0.000); force (-26, 14, 3); work (0)
H9: at (-1.215, 1.994, -0.170); moved by (0.000, 0.000, 0.000); force (0, 0, 6); work (0)
H10: at (0.777, 0.060, 1.178); moved by (0.000, 0.000, 0.000); force (6, 6, 23); work (0)
H11: at (1.246, 1.344, 0.056); moved by (0.000, 0.000, 0.000); force (2, 6, -5); work (0)
H12: at (1.998, -1.295, -0.621); moved by (-0.041, 0.049, -0.060); force (1560, -1909, 2409); work (151)
H13: at (1.376, -1.353, -2.206); moved by (0.000, 0.000, 0.000); force (-29, 42, -68); work (0)
H14: at (2.188, 0.092, -1.595); moved by (0.000, 0.000, 0.000); force (-38, 32, -62); work (0)
H15: at (-0.792, -1.921, -1.447); moved by (0.000, 0.000, 0.000); force (-2, 5, 4); work (0)
H16: at (-0.245, -1.960, 0.244); moved by (0.000, 0.000, 0.000); force (-19, -5, -16); work (0)
H17: at (-1.607, -0.927, -0.233); moved by (0.000, 0.000, 0.000); force (4, 3, 4); work (0)

Sum of the work: 151 meV. Energy above the relaxed shape: 139 meV

**CO[C@](O)(C[N+](=O)[O-])C(F)F**

C1: at (-0.449, -0.333, -2.117); moved by (0.010, 0.019, 0.017); force (-343, -1326, -469); work (18)
O2: at (-0.324, -0.708, -0.754); moved by (0.026, 0.007, 0.006); force (-362, 387, 312); work (2)
C3: at (0.090, 0.317, 0.116); moved by (0.002, 0.022, 0.019); force (983, -422, -708); work (10)
O4: at (1.334, 0.848, -0.272); moved by (0.024, 0.005, 0.000); force (-2167, 1574, -351); work (22)
C5: at (0.123, -0.357, 1.488); moved by (0.019, -0.005, 0.009); force (-1113, 236, 855); work (7)
N6: at (0.965, -1.579, 1.468); moved by (0.004, -0.008, 0.011); force (1477, -453, -565); work (-2)
O7: at (2.138, -1.423, 1.022); moved by (0.034, 0.016, -0.003); force (-1707, -410, 730); work (33)
O8: at (0.507, -2.634, 1.889); moved by (0.013, -0.028, 0.007); force (428, 1006, -374); work (13)
C9: at (-0.846, 1.520, 0.092); moved by (0.030, 0.033, -0.017); force (-1201, -1646, 1930); work (62)
F10: at (-0.610, 2.312, 1.155); moved by (-0.010, 0.030, -0.015); force (194, 179, -31); work (-2)
F11: at (-2.128, 1.036, 0.250); moved by (0.019, -0.015, 0.001); force (450, 373, -212); work (-1)
H12: at (-0.547, -1.286, -2.683); moved by (0.038, -0.004, -0.006); force (100, 722, 436); work (1)
H13: at (0.436, 0.171, -2.430); moved by (-0.005, 0.017, 0.046); force (656, 430, -365); work (6)
H14: at (-1.326, 0.270, -2.339); moved by (0.007, -0.008, -0.036); force (-148, 90, 285); work (6)
H15: at (1.962, 0.220, -0.021); moved by (-0.027, 0.024, 0.011); force (1876, -1681, 626); work (42)
H16: at (0.564, 0.320, 2.245); moved by (0.023, -0.003, 0.035); force (-311, -427, -446); work (11)
H17: at (-0.903, -0.700, 1.781); moved by (-0.014, -0.030, 0.008); force (1004, 450, -252); work (15)
H18: at (-0.800, 2.071, -0.791); moved by (-0.006, -0.009, 0.008); force (184, 922, -1401); work (10)

Sum of the work: 254 meV. Energy above the relaxed shape: 254 meV

**CC(C)(C)CC(=O)O/N=C/[SiH3]**

C1: at (-1.584, -1.973, 1.210); moved by (-0.014, 0.010, 0.029); force (915, -882, -1942); work (39)
C2: at (-0.690, -0.825, 1.600); moved by (-0.015, -0.002, -0.009); force (589, 861, 365); work (7)
C3: at (-1.349, 0.542, 1.219); moved by (-0.029, 0.040, 0.009); force (536, -1248, -342); work (34)
C4: at (-0.485, -0.859, 3.103); moved by (0.005, 0.002, -0.021); force (-178, 249, 1120); work (12)
C5: at (0.741, -0.988, 0.992); moved by (0.016, -0.036, 0.021); force (-918, 2018, -1012); work (54)
C6: at (0.711, -0.794, -0.515); moved by (0.014, 0.019, 0.011); force (-468, -1501, -33); work (18)
O7: at (0.374, -1.604, -1.333); moved by (0.015, 0.045, -0.023); force (-70, -399, 210); work (12)
O8: at (1.073, 0.445, -0.829); moved by (-0.034, -0.011, 0.040); force (722, 1938, -988); work (43)
N9: at (1.025, 0.711, -2.285); moved by (0.011, 0.011, -0.021); force (-343, -333, 664); work (11)
C10: at (1.414, 1.903, -2.516); moved by (-0.030, 0.027, 0.003); force (416, -240, 986); work (8)
Si11: at (1.413, 2.424, -4.296); moved by (0.014, 0.011, 0.017); force (-146, -104, -700); work (8)
H12: at (-1.151, -2.947, 1.497); moved by (-0.017, -0.009, 0.019); force (-76, 397, -3); work (1)
H13: at (-1.698, -2.013, 0.091); moved by (0.016, -0.012, -0.012); force (-20, 41, 1014); work (6)
H14: at (-2.544, -1.903, 1.650); moved by (0.002, -0.011, -0.009); force (-996, 211, 487); work (4)
H15: at (-0.677, 1.364, 1.478); moved by (0.007, 0.018, -0.003); force (-318, -10, 15); work (1)
H16: at (-2.313, 0.598, 1.725); moved by (-0.036, -0.020, 0.006); force (145, 264, 89); work (5)
H17: at (-1.542, 0.545, 0.140); moved by (-0.037, -0.005, 0.003); force (44, 214, 165); work (1)
H18: at (-0.019, -1.806, 3.413); moved by (-0.003, -0.013, -0.022); force (-137, 267, -74); work (1)
H19: at (-1.464, -0.779, 3.628); moved by (-0.009, 0.011, 0.002); force (584, -62, -282); work (3)
H20: at (0.158, -0.029, 3.477); moved by (0.027, 0.003, 0.012); force (-404, -488, -360); work (8)
H21: at (1.133, -1.934, 1.220); moved by (0.001, 0.004, 0.022); force (440, -1337, 223); work (0)
H22: at (1.416, -0.211, 1.363); moved by (0.032, -0.019, -0.027); force (-203, -139, 324); work (6)
H23: at (1.787, 2.508, -1.677); moved by (-0.024, 0.003, 0.031); force (-222, 11, -276); work (2)
H24: at (2.800, 2.708, -4.729); moved by (0.025, -0.011, 0.017); force (-98, -16, 82); work (0)
H25: at (0.813, 1.342, -5.127); moved by (-0.007, 0.011, -0.008); force (179, 274, 267); work (0)
H26: at (0.612, 3.657, -4.403); moved by (0.023, 0.016, 0.008); force (27, 15, -1); work (0)

Sum of the work: 285 meV. Energy above the relaxed shape: 284 meV

**C/C(=C\[N+](=O)[O-])c1ccc(C(F)(F)F)cc1**

C1: at (2.422, -1.448, -0.065); moved by (0.009, -0.004, 0.026); force (-345, -1261, -1693); work (21)
C2: at (1.244, -1.036, 0.723); moved by (0.017, -0.007, -0.008); force (-1209, 534, 746); work (15)
C3: at (1.018, -1.334, 2.018); moved by (0.005, 0.010, 0.002); force (634, -215, -60); work (0)
N4: at (1.907, -2.170, 2.837); moved by (0.020, 0.005, 0.022); force (-1533, -5, -139); work (17)
O5: at (3.049, -2.349, 2.463); moved by (0.002, -0.004, -0.003); force (412, -213, 423); work (0)
O6: at (1.350, -2.666, 3.832); moved by (-0.033, -0.012, 0.007); force (915, 329, -647); work (19)
C7: at (0.209, -0.165, 0.052); moved by (0.006, 0.018, -0.023); force (992, -747, 455); work (9)
C8: at (0.643, 0.818, -0.822); moved by (0.041, -0.003, -0.008); force (-2114, -18, 224); work (44)
C9: at (-0.328, 1.637, -1.395); moved by (0.008, -0.014, 0.015); force (-130, 1167, -1098); work (17)
C10: at (-1.697, 1.466, -1.159); moved by (-0.009, -0.005, -0.020); force (1223, -1185, 1558); work (18)
C11: at (-2.681, 2.322, -1.818); moved by (0.018, -0.017, 0.011); force (-1687, 679, -2199); work (33)
F12: at (-3.870, 2.394, -1.190); moved by (-0.016, 0.002, -0.030); force (633, -244, 97); work (7)
F13: at (-2.977, 1.888, -3.099); moved by (0.001, 0.003, -0.040); force (276, -233, 1061); work (21)
F14: at (-2.271, 3.571, -2.024); moved by (-0.012, -0.022, -0.054); force (364, 228, 525); work (19)
C15: at (-2.098, 0.451, -0.234); moved by (0.005, -0.013, 0.043); force (-718, 2648, -2728); work (78)
C16: at (-1.158, -0.325, 0.300); moved by (0.002, 0.032, -0.027); force (632, -2570, 2299); work (72)
H17: at (2.718, -2.490, 0.172); moved by (-0.009, -0.036, 0.023); force (-185, 691, -270); work (15)
H18: at (3.268, -0.837, 0.117); moved by (0.003, -0.042, 0.003); force (852, 625, 378); work (11)
H19: at (2.193, -1.348, -1.163); moved by (0.024, 0.030, -0.015); force (180, -295, 1084); work (10)
H20: at (0.179, -1.037, 2.611); moved by (0.028, -0.006, 0.030); force (-308, 166, -77); work (6)
H21: at (1.651, 0.970, -1.048); moved by (0.000, 0.001, -0.024); force (1315, 153, -203); work (-3)
H22: at (-0.001, 2.454, -2.074); moved by (0.017, 0.015, 0.003); force (-330, -713, 548); work (7)
H23: at (-3.145, 0.332, -0.101); moved by (0.009, 0.014, -0.020); force (-573, -314, 444); work (9)
H24: at (-1.520, -1.138, 0.987); moved by (-0.034, 0.015, 0.007); force (705, 793, -726); work (9)

Sum of the work: 454 meV. Energy above the relaxed shape: 455 meV

**CC(=O)/C=C/CC(C)(C)C**

C1: at (-1.634, -3.086, 1.294); moved by (-0.014, 0.010, 0.002); force (864, -2, -123); work (6)
C2: at (-0.402, -2.601, 2.048); moved by (-0.007, -0.018, 0.038); force (33, 1428, -3115); work (72)
O3: at (-0.122, -3.014, 3.121); moved by (-0.017, -0.029, -0.001); force (583, -718, 2159); work (-4)
C4: at (0.496, -1.569, 1.334); moved by (0.038, 0.004, -0.016); force (-1757, -1500, 1490); work (48)
C5: at (0.168, -1.033, 0.174); moved by (-0.055, 0.025, 0.037); force (1606, 706, -1246); work (58)
C6: at (1.083, -0.011, -0.503); moved by (0.000, 0.015, 0.012); force (-1383, -301, -523); work (5)
C7: at (0.402, 1.375, -0.700); moved by (0.010, 0.041, 0.044); force (-37, -1503, -2500); work (86)
C8: at (-0.836, 1.169, -1.663); moved by (-0.008, -0.003, -0.016); force (-54, 918, 1659); work (14)
C9: at (-0.029, 1.936, 0.615); moved by (0.002, -0.003, 0.024); force (-217, 730, -383); work (6)
C10: at (1.403, 2.271, -1.449); moved by (0.006, 0.010, -0.026); force (11, 109, 1461); work (18)
H11: at (-2.106, -3.814, 1.903); moved by (0.005, 0.016, -0.020); force (-494, -630, 556); work (12)
H12: at (-1.339, -3.567, 0.357); moved by (0.006, -0.013, 0.015); force (-40, 210, 20); work (1)
H13: at (-2.322, -2.285, 1.095); moved by (-0.013, -0.006, 0.016); force (-222, 387, -195); work (1)
H14: at (1.327, -1.273, 1.932); moved by (0.010, -0.015, 0.001); force (595, 300, 133); work (-1)
H15: at (-0.650, -1.409, -0.416); moved by (-0.006, -0.011, 0.003); force (-345, 48, 107); work (-1)
H16: at (1.985, 0.104, 0.039); moved by (0.007, -0.028, -0.054); force (827, 203, 1023); work (28)
H17: at (1.439, -0.417, -1.463); moved by (0.024, -0.015, 0.025); force (-486, 165, -15); work (7)
H18: at (-1.602, 0.566, -1.151); moved by (-0.005, 0.010, 0.030); force (170, 154, -278); work (4)
H19: at (-1.280, 2.162, -1.861); moved by (-0.008, 0.016, -0.003); force (107, -424, 3); work (4)
H20: at (-0.584, 0.714, -2.601); moved by (-0.031, -0.001, -0.002); force (310, -259, -368); work (4)
H21: at (-0.739, 1.278, 1.086); moved by (0.020, -0.031, -0.015); force (-360, -108, 248); work (4)
H22: at (0.816, 2.048, 1.269); moved by (-0.013, -0.012, 0.016); force (430, 112, 411); work (0)
H23: at (-0.476, 2.924, 0.449); moved by (0.004, 0.003, 0.011); force (-38, -175, 240); work (-1)
H24: at (1.721, 1.863, -2.399); moved by (0.001, 0.011, -0.017); force (-45, -149, -156); work (0)
H25: at (2.280, 2.396, -0.793); moved by (-0.001, -0.005, 0.007); force (-93, 73, -400); work (2)
H26: at (0.955, 3.248, -1.588); moved by (0.000, 0.007, 0.017); force (34, 226, -208); work (1)

Sum of the work: 375 meV. Energy above the relaxed shape: 377 meV